**Electron affinities of radicals (calculated, gas phase, 298.15 K, ±2 kJ/mol)**

radical: anion | electron affinity (kJ/mol)
[NH]CC1CCCO1: [NH-]CC1CCCO1 | 84.3
COCCCCC[S]: COCCCCC[S-] | 201.5
[O]CCOC(=O)C=Cc1ccc(C(F)(F)F)cc1: O=C(C=Cc1ccc(C(F)(F)F)cc1)OCC[O-] | 239.3
[S]C(Cl)Cc1ccc(Cl)cc1: [S-]C(Cl)Cc1ccc(Cl)cc1 | 279.4
CN(C)N1C(=O)[CH]C(=O)NC1=O: CN(C)n1c(=O)[cH-]c(=O)[nH]c1=O | 330.8
CN(C)N1C(=O)CC(=O)[N]C1=O: CN(C)N1C(=O)CC(=O)[N-]C1=O | 407.0